Calculated electron affinities of radicals (isolated molecules, 298.15 K, ±0.02 eV):

radical: anion | electron affinity (eV)
- COc1ccc(C[O])nn1: COc1ccc(C[O-])nn1 | 2.373
- COc1ccc([O])nn1: COc1ccc([O-])nn1 | 2.765